Bond lengths and angles, calculated (gas phase, atoms numbered as in the SMILES, hydrogens last)

C=C[C@@H](C)OC(=O)Cc1ccc(C(F)(F)F)cc1:

| bond | length (Å) |
| --- | --- |
| C1=C2 | 1.331 |
| C2-C3 | 1.495 |
| C3-C4 | 1.511 |
| C3-O5 | 1.455 |
| O5-C6 | 1.343 |
| C6=O7 | 1.204 |
| C6-C8 | 1.511 |
| C8-C9 | 1.508 |
| C9:C10 | 1.394 |
| C10:C11 | 1.388 |
| C11:C12 | 1.390 |
| C12-C13 | 1.499 |
| C13-F14 | 1.337 |
| C13-F15 | 1.338 |
| C13-F16 | 1.342 |
| C12:C17 | 1.390 |
| C17:C18 | 1.388 |
| C18:C9 | 1.393 |
| C1-H19 | 1.080 |
| C1-H20 | 1.081 |
| C2-H21 | 1.085 |
| C3-H22 | 1.088 |
| C4-H23 | 1.088 |
| C4-H24 | 1.088 |
| C4-H25 | 1.089 |
| C8-H26 | 1.088 |
| C8-H27 | 1.087 |
| C10-H28 | 1.082 |
| C11-H29 | 1.080 |
| C17-H30 | 1.080 |
| C18-H31 | 1.081 |

| angle | value (degrees) |
| --- | --- |
| C1-C2-C3 | 123.3 |
| C2-C3-C4 | 113.0 |
| C2-C3-O5 | 108.5 |
| C4-C3-O5 | 105.8 |
| C3-O5-C6 | 115.9 |
| O5-C6-O7 | 124.8 |
| O5-C6-C8 | 110.8 |
| O7-C6-C8 | 124.4 |
| C6-C8-C9 | 108.8 |
| C8-C9-C10 | 120.1 |
| C8-C9-C18 | 120.7 |
| C10-C9-C18 | 119.2 |
| C9-C10-C11 | 120.6 |
| C10-C11-C12 | 119.6 |

C=C[C@@H](C)OC(=O)Cc1ccc(C)cc1:

| bond | length (Å) |
| --- | --- |
| C1=C2 | 1.331 |
| C2-C3 | 1.496 |
| C3-C4 | 1.512 |
| C3-O5 | 1.450 |
| O5-C6 | 1.345 |
| C6=O7 | 1.204 |
| C6-C8 | 1.509 |
| C8-C9 | 1.509 |
| C9:C10 | 1.394 |
| C10:C11 | 1.389 |
| C11:C12 | 1.395 |
| C12-C13 | 1.503 |
| C12:C14 | 1.393 |
| C14:C15 | 1.391 |
| C15:C9 | 1.392 |
| C1-H16 | 1.080 |
| C1-H17 | 1.081 |
| C2-H18 | 1.085 |
| C3-H19 | 1.089 |
| C4-H20 | 1.089 |
| C4-H21 | 1.088 |
| C4-H22 | 1.088 |
| C8-H23 | 1.088 |
| C8-H24 | 1.087 |
| C10-H25 | 1.082 |
| C11-H26 | 1.083 |
| C13-H27 | 1.089 |
| C13-H28 | 1.089 |
| C13-H29 | 1.091 |
| C14-H30 | 1.083 |
| C15-H31 | 1.082 |

| angle | value (degrees) |
| --- | --- |
| C1-C2-C3 | 123.3 |
| C2-C3-C4 | 112.6 |
| C2-C3-O5 | 109.0 |
| C4-C3-O5 | 105.7 |
| C3-O5-C6 | 116.0 |
| O5-C6-O7 | 124.4 |
| O5-C6-C8 | 110.6 |
| O7-C6-C8 | 125.0 |
| C6-C8-C9 | 109.9 |
| C8-C9-C10 | 120.3 |
| C8-C9-C15 | 121.1 |
| C10-C9-C15 | 118.6 |
| C9-C10-C11 | 120.6 |
| C10-C11-C12 | 121.1 |

C=CC(C=C)OC(=O)CC#CC:

| bond | length (Å) |
| --- | --- |
| C1=C2 | 1.331 |
| C2-C3 | 1.498 |
| C3-C4 | 1.500 |
| C4=C5 | 1.331 |
| C3-O6 | 1.441 |
| O6-C7 | 1.340 |
| C7=O8 | 1.202 |
| C7-C9 | 1.516 |
| C9-C10 | 1.460 |
| C10#C11 | 1.205 |
| C11-C12 | 1.460 |
| C1-H13 | 1.080 |
| C1-H14 | 1.080 |
| C2-H15 | 1.084 |
| C3-H16 | 1.091 |
| C4-H17 | 1.084 |
| C5-H18 | 1.080 |
| C5-H19 | 1.082 |
| C9-H20 | 1.092 |
| C9-H21 | 1.087 |
| C12-H22 | 1.088 |
| C12-H23 | 1.089 |
| C12-H24 | 1.088 |

| angle | value (degrees) |
| --- | --- |
| C1-C2-C3 | 125.2 |
| C2-C3-C4 | 111.9 |
| C2-C3-O6 | 107.8 |
| C4-C3-O6 | 109.2 |
| C3-C4-C5 | 122.9 |
| C3-O6-C7 | 116.3 |
| O6-C7-O8 | 124.9 |
| O6-C7-C9 | 110.8 |
| O8-C7-C9 | 124.2 |
| C7-C9-C10 | 113.1 |
| C9-C10-C11 | 178.9 |
| C10-C11-C12 | 179.8 |